**Computed enthalpies of homolysis of CN(C)c1cncs1 (isolated molecules, 298.15 K, ±0.02 eV)**

bond: radicals formed; enthalpy of homolysis (eV)
- C-N: [CH3] + C[N]c1cncs1; 2.734
- C-H: [CH2]N(C)c1cncs1 + [H]; 3.943
- C-N: C[N]C + [c]1cncs1; 4.292
- C-H: CN(C)c1cn[c]s1 + [H]; 4.790
- C-H: CN(C)c1[c]ncs1 + [H]; 4.958